Conformers (calculated, gas phase, atoms numbered as in the SMILES, hydrogens last, machine-learned potential, ±0.004 eV):

c1cc2c(cn1)[C@H]1CCSC[C@@H]1CO2

conformer: shape | ΔE (eV)
1: C4 on C7 equatorial; C13 on C12 equatorial | 0.000
2: differs in other angles | 0.191

c1cc2c(cn1)[C@H]1NCC[C@H](Sc3cc[nH]n3)[C@H]1CCC2

1: C10-C11-S12-C13 72°; C11-S12-C13-C14 -169°; C4 on C7 axial; S12 on C11 equatorial; C19 on C18 equatorial | 0.000
2: C10-C11-S12-C13 71°; C11-S12-C13-C14 -166°; C4 on C7 axial; S12 on C11 equatorial; C19 on C18 equatorial | 0.001
3: C10-C11-S12-C13 75°; C11-S12-C13-C14 -172° | 0.006
4: C10-C11-S12-C13 149°; C11-S12-C13-C14 -56°; C4 on C7 axial; S12 on C11 equatorial; C19 on C18 equatorial | 0.035
5: C10-C11-S12-C13 -68°; C11-S12-C13-C14 -178°; C4 on C7 axial; S12 on C11 equatorial; C19 on C18 equatorial | 0.065

c1cc2c(cn1)[C@H]1NCC[C@@H](Sc3cc[nH]n3)[C@@H]1CCC2

1: C10-C11-S12-C13 67°; C11-S12-C13-C14 -92°; C4 on C7 equatorial; S12 on C11 equatorial; C19 on C18 equatorial | 0.000
2: C10-C11-S12-C13 -73°; C11-S12-C13-C14 164°; C4 on C7 equatorial; S12 on C11 equatorial; C19 on C18 equatorial | 0.012
3: C10-C11-S12-C13 76°; C11-S12-C13-C14 106°; C4 on C7 equatorial; S12 on C11 equatorial; C19 on C18 equatorial | 0.017
4: C10-C11-S12-C13 -129°; C11-S12-C13-C14 -169°; C4 on C7 equatorial; S12 on C11 equatorial; C19 on C18 equatorial | 0.030
5: C10-C11-S12-C13 62°; C11-S12-C13-C14 -166°; C4 on C7 equatorial; S12 on C11 equatorial; C19 on C18 equatorial | 0.058

c1cc2c(cn1)C[C@H]1[C@H](OC3CCCCC3)CC[C@@H]21

1: C8-C9-O10-C11 82°; C9-O10-C11-C12 -154°; O10 on C11 equatorial | 0.000
2: C8-C9-O10-C11 100°; C9-O10-C11-C12 -68°; O10 on C11 equatorial | 0.039
3: C8-C9-O10-C11 103°; C9-O10-C11-C12 69°; O10 on C11 equatorial | 0.121
4: C8-C9-O10-C11 177°; C9-O10-C11-C12 97°; O10 on C11 equatorial | 0.169
5: C8-C9-O10-C11 -82°; C9-O10-C11-C12 -156°; O10 on C11 equatorial | 0.218

c1cc2c(cn1)C[C@H]1[C@@H](OC3CCCCC3)CC[C@H]21

1: C8-C9-O10-C11 -90°; C9-O10-C11-C12 -86°; O10 on C11 equatorial | 0.000
2: C8-C9-O10-C11 -167°; C9-O10-C11-C12 83°; O10 on C11 equatorial | 0.010
3: C8-C9-O10-C11 -124°; C9-O10-C11-C12 73°; O10 on C11 equatorial | 0.041
4: C8-C9-O10-C11 -167°; C9-O10-C11-C12 -156° | 0.247

c1cc2c(cn1)C[C@@H]1[C@H](OC3CCCCC3)CC[C@H]21

1: C8-C9-O10-C11 133°; C9-O10-C11-C12 60°; O10 on C11 equatorial | 0.000
2: C8-C9-O10-C11 80°; C9-O10-C11-C12 -79°; O10 on C11 equatorial | 0.015
3: C8-C9-O10-C11 66°; C9-O10-C11-C12 -175° | 0.131
4: C8-C9-O10-C11 69°; C9-O10-C11-C12 -160° | 0.149
5: C8-C9-O10-C11 175°; C9-O10-C11-C12 -75° | 0.186